Conformers of CC[P@](c1c(OC(F)(F)F)nnn1P(C)C)[C@H](F)C(=O)[Si](C)(C)C (computed, gas phase, atoms numbered as in the SMILES, hydrogens last, ±0.1 kcal/mol)

| conformer | shape | relative energy (kcal/mol) |
| --- | --- | --- |
| 1 | C1-C2-P3-C4 -73°; C2-P3-C4-C5 -15°; C4-C5-O6-C7 145°; C5-O6-C7-F8 76°; N12-N13-P14-C15 -44° | 0.00 |
| 2 | C1-C2-P3-C4 -67°; C2-P3-C4-C5 130°; C4-C5-O6-C7 -101°; C5-O6-C7-F8 57°; N12-N13-P14-C15 -59° | 0.97 |
| 3 | C1-C2-P3-C4 -67°; C2-P3-C4-C5 126°; C4-C5-O6-C7 -178°; C5-O6-C7-F8 180°; N12-N13-P14-C15 -56° | 2.20 |
| 4 | C1-C2-P3-C4 -70°; C2-P3-C4-C5 -18°; C4-C5-O6-C7 -132°; C5-O6-C7-F8 43°; N12-N13-P14-C15 -41° | 2.45 |